Computed bond lengths and angles (gas phase, atoms numbered as in the SMILES, hydrogens last):

**C[Si](C)(C)CC(=O)/N=C\B(O)O**

bond	length (Å)
C1-Si2	1.861
Si2-C3	1.866
Si2-C4	1.862
Si2-C5	1.904
C5-C6	1.484
C6=O7	1.222
C6-N8	1.403
N8=C9	1.281
C9-B10	1.594
B10-O11	1.348
B10-O12	1.358
C1-H13	1.091
C1-H14	1.091
C1-H15	1.090
C3-H16	1.091
C3-H17	1.091
C3-H18	1.091
C4-H19	1.091
C4-H20	1.091
C4-H21	1.090
C5-H22	1.091
C5-H23	1.090
C9-H24	1.090
O11-H25	0.969
O12-H26	0.960

angle	value (degrees)
C1-Si2-C3	110.9
C1-Si2-C4	111.0
C1-Si2-C5	108.3
C3-Si2-C4	110.6
C3-Si2-C5	106.5
C4-Si2-C5	109.3
Si2-C5-C6	111.6
C5-C6-O7	123.4
C5-C6-N8	114.1
O7-C6-N8	122.2
C6-N8-C9	122.4
N8-C9-B10	128.7
C9-B10-O11	124.2
C9-B10-O12	114.9

**C[Si](C)(C)CC(=O)/N=C/C(N)=O**

bond	length (Å)
C1-Si2	1.861
Si2-C3	1.865
Si2-C4	1.864
Si2-C5	1.902
C5-C6	1.486
C6=O7	1.208
C6-N8	1.428
N8=C9	1.269
C9-C10	1.502
C10-N11	1.348
C10=O12	1.216
C1-H13	1.091
C1-H14	1.090
C1-H15	1.091
C3-H16	1.091
C3-H17	1.091
C3-H18	1.091
C4-H19	1.091
C4-H20	1.091
C4-H21	1.090
C5-H22	1.090
C5-H23	1.091
C9-H24	1.089
N11-H25	1.002
N11-H26	1.004

angle	value (degrees)
C1-Si2-C3	111.1
C1-Si2-C4	110.7
C1-Si2-C5	108.2
C3-Si2-C4	110.5
C3-Si2-C5	106.9
C4-Si2-C5	109.4
Si2-C5-C6	111.6
C5-C6-O7	125.1
C5-C6-N8	113.6
O7-C6-N8	121.1
C6-N8-C9	117.0
N8-C9-C10	120.8
C9-C10-N11	114.6
C9-C10-O12	120.1

**C[Si](C)(C)CC(=O)/N=C\C1CCC1**

bond	length (Å)
C1-Si2	1.867
Si2-C3	1.863
Si2-C4	1.862
Si2-C5	1.900
C5-C6	1.492
C6=O7	1.213
C6-N8	1.411
N8=C9	1.272
C9-C10	1.488
C10-C11	1.547
C11-C12	1.544
C12-C13	1.543
C13-C10	1.553
C1-H14	1.091
C1-H15	1.091
C1-H16	1.091
C3-H17	1.091
C3-H18	1.091
C3-H19	1.090
C4-H20	1.091
C4-H21	1.091
C4-H22	1.090
C5-H23	1.092
C5-H24	1.090
C9-H25	1.091
C10-H26	1.089
C11-H27	1.087
C11-H28	1.091
C12-H29	1.089
C12-H30	1.087
C13-H31	1.086
C13-H32	1.090

angle	value (degrees)
C1-Si2-C3	110.3
C1-Si2-C4	110.9
C1-Si2-C5	106.9
C3-Si2-C4	110.9
C3-Si2-C5	109.4
C4-Si2-C5	108.5
Si2-C5-C6	111.8
C5-C6-O7	124.0
C5-C6-N8	114.1
O7-C6-N8	121.5
C6-N8-C9	120.1
N8-C9-C10	127.6
C9-C10-C11	118.4
C9-C10-C13	116.5

**C[Si](C)(C)CC(=O)/N=C/[C@H]1CO1**

bond	length (Å)
C1-Si2	1.866
Si2-C3	1.862
Si2-C4	1.863
Si2-C5	1.901
C5-C6	1.487
C6=O7	1.211
C6-N8	1.424
N8=C9	1.271
C9-C10	1.472
C10-C11	1.467
C11-O12	1.422
O12-C10	1.432
C1-H13	1.091
C1-H14	1.091
C1-H15	1.091
C3-H16	1.090
C3-H17	1.091
C3-H18	1.091
C4-H19	1.090
C4-H20	1.090
C4-H21	1.091
C5-H22	1.090
C5-H23	1.090
C9-H24	1.093
C10-H25	1.082
C11-H26	1.082
C11-H27	1.083

angle	value (degrees)
C1-Si2-C3	110.9
C1-Si2-C4	110.6
C1-Si2-C5	107.1
C3-Si2-C4	110.7
C3-Si2-C5	107.9
C4-Si2-C5	109.4
Si2-C5-C6	111.0
C5-C6-O7	124.6
C5-C6-N8	113.6
O7-C6-N8	121.6
C6-N8-C9	115.9
N8-C9-C10	121.0
C9-C10-C11	118.9
C9-C10-O12	114.6

**C[Si](C)(C)CC(=O)/N=C\Cl**

bond	length (Å)
C1-Si2	1.861
Si2-C3	1.863
Si2-C4	1.865
Si2-C5	1.902
C5-C6	1.488
C6=O7	1.205
C6-N8	1.425
N8=C9	1.250
C9-Cl10	1.746
C1-H11	1.091
C1-H12	1.091
C1-H13	1.090
C3-H14	1.091
C3-H15	1.091
C3-H16	1.090
C4-H17	1.091
C4-H18	1.091
C4-H19	1.091
C5-H20	1.090
C5-H21	1.091
C9-H22	1.081

angle	value (degrees)
C1-Si2-C3	110.9
C1-Si2-C4	111.0
C1-Si2-C5	108.2
C3-Si2-C4	110.5
C3-Si2-C5	109.3
C4-Si2-C5	106.8
Si2-C5-C6	112.0
C5-C6-O7	125.4
C5-C6-N8	114.1
O7-C6-N8	120.1
C6-N8-C9	121.8
N8-C9-Cl10	125.2